## Conformers (computed, gas phase, atoms numbered as in the SMILES, hydrogens last, ±0.1 kcal/mol)

### CS(=O)(=O)CC=N

conformer	shape	relative energy (kcal/mol)
1	C1-S2-C5-C6 69°; S2-C5-C6-N7 -107°	0.00
2	C1-S2-C5-C6 -179°; S2-C5-C6-N7 128°	2.21
3	C1-S2-C5-C6 64°; S2-C5-C6-N7 -119°	2.27
4	C1-S2-C5-C6 -74°; S2-C5-C6-N7 -125°	3.23
5	C1-S2-C5-C6 -175°; S2-C5-C6-N7 -111°	3.85

### C=C[C@H](OC/C=C/C=O)[S@@](C)=O

conformer	shape	relative energy (kcal/mol)
1	C1-C2-C3-O4 -151°; C2-C3-O4-C5 151°; C3-O4-C5-C6 -81°; O4-C5-C6-C7 -2°; C6-C7-C8-O9 -179°	0.00
2	C1-C2-C3-O4 -159°; C2-C3-O4-C5 155°; C3-O4-C5-C6 179°; O4-C5-C6-C7 0°; C6-C7-C8-O9 -180°	0.41
3	C1-C2-C3-O4 -156°; C2-C3-O4-C5 155°; C3-O4-C5-C6 -177°; O4-C5-C6-C7 0°; C6-C7-C8-O9 -179°	0.42
4	C1-C2-C3-O4 -156°; C2-C3-O4-C5 155°; C3-O4-C5-C6 -173°; O4-C5-C6-C7 -130°; C6-C7-C8-O9 179°	1.38
5	C1-C2-C3-O4 8°; C2-C3-O4-C5 85°; C3-O4-C5-C6 -175°; O4-C5-C6-C7 134°; C6-C7-C8-O9 -178°	2.90

### C=C[C@H](OC/C=C\C=O)[S@](C)=O

conformer	shape	relative energy (kcal/mol)
1	C1-C2-C3-O4 -133°; C2-C3-O4-C5 157°; C3-O4-C5-C6 -68°; O4-C5-C6-C7 115°; C6-C7-C8-O9 -180°	0.00
2	C1-C2-C3-O4 -4°; C2-C3-O4-C5 153°; C3-O4-C5-C6 178°; O4-C5-C6-C7 -180°; C6-C7-C8-O9 -1°	0.01
3	C1-C2-C3-O4 -128°; C2-C3-O4-C5 153°; C3-O4-C5-C6 -74°; O4-C5-C6-C7 -22°; C6-C7-C8-O9 174°	1.44

### CC(=O)[C@H]1CSC[C@H]2[C@H]1CSC[C@@H]2NO

conformer	shape	relative energy (kcal/mol)
1	C1-C2-C4-C5 46°; C12-C13-N14-O15 64°; C13-N14-O15-H32 -116°	0.00
2	C1-C2-C4-C5 46°; C12-C13-N14-O15 56°; C13-N14-O15-H32 127°	0.15
3	C1-C2-C4-C5 164°; C12-C13-N14-O15 -78°; C13-N14-O15-H32 127°	1.12
4	C1-C2-C4-C5 163°; C12-C13-N14-O15 57°; C13-N14-O15-H32 127°	1.37
5	C1-C2-C4-C5 164°; C12-C13-N14-O15 147°; C13-N14-O15-H32 134°	2.19

### CC(=O)[C@H]1CSC[C@H]2[C@@H]1CSC[C@@H]2NO

conformer	shape	relative energy (kcal/mol)
1	C1-C2-C4-C5 41°; C12-C13-N14-O15 58°; C13-N14-O15-H32 127°; C2 on C4 axial; C13 on C8 equatorial; C10 on C9 axial; C7 on C8 axial; C4 on C9 equatorial; N14 on C13 axial	0.00
2	C1-C2-C4-C5 -133°; C12-C13-N14-O15 61°; C13-N14-O15-H32 125°; C2 on C4 axial; C13 on C8 equatorial; C10 on C9 axial; C7 on C8 axial; C4 on C9 equatorial; N14 on C13 axial	2.27
3	C1-C2-C4-C5 -165°; C12-C13-N14-O15 154°; C13-N14-O15-H32 134°; C2 on C4 axial; C13 on C8 equatorial; C10 on C9 axial; C7 on C8 axial; C4 on C9 equatorial; N14 on C13 axial	2.90
4	C1-C2-C4-C5 108°; C12-C13-N14-O15 63°; C13-N14-O15-H32 -119°	3.26
5	C1-C2-C4-C5 97°; C12-C13-N14-O15 -177°; C13-N14-O15-H32 -124°	3.38